## Electron affinities of radicals, calculated (gas phase, 298.15 K, ±0.5 kcal/mol)

| radical | anion | electron affinity (kcal/mol) |
| --- | --- | --- |
| C=CC1C[N]C(C)C1 | C=CC1C[N-]C(C)C1 | 21.0 |
| [NH]C(=O)c1ccc(S)nn1 | [NH-]C(=O)c1ccc(S)nn1 | 75.0 |
| NC(=O)c1ccc([S])nn1 | NC(=O)c1ccc([S-])nn1 | 74.7 |
| CSC(=O)[CH]Oc1ccccc1 | CSC(=O)[CH-]Oc1ccccc1 | 47.6 |
| O=C([N]CS)NCCO | O=C([N-]CS)NCCO | 69.0 |
| O=C(NC[S])NCCO | O=C(NC[S-])NCCO | 68.8 |
| O=C([N]CCO)NCS | O=C([N-]CCO)NCS | 73.8 |
| CCC(O)([S])C#N | CCC(O)([S-])C#N | 73.9 |
| [CH2]S(=O)(=O)CC=CCS | [CH2-]S(=O)(=O)CC=CCS | 55.3 |
| CS(=O)(=O)[CH]C=CCS | CS(=O)(=O)[CH-]C=CCS | 51.6 |
| CS(=O)(=O)CC=CC[S] | CS(=O)(=O)CC=CC[S-] | 62.3 |